Molecules relaxed and distorted: calculated positions (Å); atoms in the order of the SMILES, hydrogens last

**C#CC[C@H]1COC(=O)[C@@H]1CC#N**

Relaxed:
atom x y z
C1 0.003 1.819 2.562
C2 0.605 1.489 1.571
C3 1.297 1.049 0.361
C4 0.793 -0.306 -0.144
C5 1.027 -1.441 0.851
O6 0.040 -2.442 0.549
C7 -0.979 -1.896 -0.147
O8 -1.927 -2.524 -0.518
C9 -0.710 -0.418 -0.377
C10 -1.241 0.000 -1.742
C11 -1.020 1.422 -2.002
N12 -0.809 2.543 -2.186
H13 -0.514 2.131 3.435
H14 2.367 0.977 0.565
H15 1.172 1.804 -0.415
H16 1.312 -0.538 -1.077
H17 0.875 -1.102 1.876
H18 2.004 -1.904 0.757
H19 -1.240 0.128 0.410
H20 -2.307 -0.218 -1.800
H21 -0.752 -0.574 -2.530

29.5 kJ/mol higher:
atom x y z
C1 0.031 1.813 2.548
C2 0.616 1.479 1.512
C3 1.296 1.031 0.348
C4 0.800 -0.317 -0.182
C5 1.044 -1.458 0.823
O6 0.048 -2.450 0.545
C7 -0.996 -1.893 -0.140
O8 -1.909 -2.547 -0.508
C9 -0.731 -0.399 -0.386
C10 -1.267 -0.010 -1.746
C11 -1.031 1.390 -2.004
N12 -0.825 2.514 -2.170
H13 -0.533 2.130 3.430
H14 2.354 0.965 0.538
H15 1.152 1.804 -0.387
H16 1.298 -0.539 -1.072
H17 0.856 -1.072 1.895
H18 2.011 -1.882 0.747
H19 -1.232 0.169 0.429
H20 -2.309 -0.224 -1.844
H21 -0.735 -0.589 -2.516

**ClC[C@H]1O[C@@H]1Cl**

Relaxed:
atom x y z
Cl1 -1.708 -0.596 -1.715
C2 -1.204 -0.442 -0.014
C3 -0.059 0.514 0.082
O4 0.687 0.432 1.314
C5 1.315 0.038 0.124
Cl6 2.618 1.051 -0.445
H7 -0.917 -1.426 0.344
H8 -2.061 -0.085 0.549
H9 -0.229 1.524 -0.272
H10 1.557 -1.013 0.034

39.4 kJ/mol higher:
atom x y z
Cl1 -1.692 -0.489 -1.743
C2 -1.186 -0.470 -0.078
C3 -0.107 0.551 0.112
O4 0.745 0.422 1.344
C5 1.310 0.064 0.148
Cl6 2.603 1.041 -0.492
H7 -0.908 -1.451 0.361
H8 -2.071 -0.030 0.556
H9 -0.228 1.595 -0.192
H10 1.551 -1.049 0.012

**N#Cc1ccc(COC(=O)CC=O)cc1**

Relaxed:
atom x y z
N1 2.712 -1.746 4.485
C2 1.964 -1.329 3.706
C3 1.032 -0.813 2.744
C4 0.712 -1.566 1.613
C5 -0.191 -1.067 0.687
C6 -0.772 0.186 0.877
C7 -1.780 0.719 -0.103
O8 -1.439 0.407 -1.463
C9 -0.421 1.126 -1.965
O10 0.145 2.003 -1.371
C11 -0.093 0.687 -3.366
C12 0.682 -0.610 -3.400
O13 0.953 -1.268 -2.429
C14 -0.437 0.936 2.001
C15 0.457 0.443 2.939
H16 1.173 -2.531 1.464
H17 -0.421 -1.637 -0.200
H18 -2.749 0.245 0.040
H19 -1.882 1.796 0.007
H20 -1.005 0.543 -3.948
H21 0.502 1.460 -3.852
H22 0.998 -0.928 -4.408
H23 -0.866 1.920 2.136
H24 0.722 1.025 3.808

837.2 kJ/mol higher:
atom x y z
N1 2.724 -1.645 4.709
C2 2.028 -1.411 3.627
C3 1.025 -0.770 2.899
C4 0.429 -1.568 1.674
C5 -0.414 -1.162 0.676
C6 -0.851 0.205 0.888
C7 -1.778 0.767 -0.065
O8 -1.377 0.345 -1.441
C9 -0.444 1.157 -1.790
O10 0.078 2.021 -1.377
C11 -0.149 0.597 -3.288
C12 0.672 -0.403 -3.201
O13 1.059 -1.285 -2.440
C14 -0.639 0.898 1.863
C15 0.540 0.466 2.956
H16 1.321 -2.466 1.529
H17 -0.358 -1.726 -0.159
H18 -2.685 0.340 -0.018
H19 -1.767 1.853 -0.070
H20 -0.976 0.512 -3.865
H21 0.425 1.376 -3.815
H22 1.138 -0.910 -4.454
H23 -0.901 1.976 2.132
H24 0.836 1.146 3.897

**CC(=O)ONC(=O)NCCl**

Relaxed:
atom x y z
C1 -0.204 -2.015 -2.287
C2 -0.131 -0.547 -2.011
O3 0.397 0.293 -2.682
O4 -0.799 -0.255 -0.855
N5 -0.782 1.132 -0.541
C6 -0.025 1.436 0.605
O7 0.341 2.570 0.799
N8 0.194 0.386 1.455
C9 0.652 0.648 2.769
Cl10 -0.694 0.967 3.927
H11 -1.244 -2.332 -2.323
H12 0.288 -2.563 -1.485
H13 0.285 -2.219 -3.232
H14 -0.427 1.635 -1.349
H15 -0.311 -0.466 1.281
H16 1.186 -0.207 3.165
H17 1.270 1.537 2.761

156.6 kJ/mol higher:
atom x y z
C1 -0.172 -1.963 -2.239
C2 -0.098 -0.581 -1.981
O3 0.379 0.349 -2.686
O4 -0.782 -0.235 -0.870
N5 -0.843 1.049 -0.508
C6 -0.047 1.385 0.597
O7 0.308 2.591 0.778
N8 0.162 0.382 1.382
C9 0.656 0.694 2.771
Cl10 -0.677 0.992 3.916
H11 -1.279 -2.329 -2.291
H12 0.374 -2.553 -1.517
H13 0.289 -2.189 -3.246
H14 -0.466 1.688 -1.380
H15 -0.303 -0.416 1.301
H16 1.216 -0.229 3.240
H17 1.276 1.509 2.832